Computed reaction energies (gas phase, 298.15 K, from a machine-learned potential, ±0.6 kcal/mol)

reaction	type	ΔH (kcal/mol)	ΔG (kcal/mol)
C#CCOC(C)=O + acetic acid, CC(=O)O -> C#CCOC(=O)CC(=O)O + methane, C	reverse of the exchange of groups with methane	1.3	5.1
N#CCCN(C[SiH3])C(=O)O + water, O -> N#CCCN(C=O)C[SiH3] + hydrogen peroxide, OO	reverse of the oxidation of the C(=O)-H group with hydrogen peroxide	82.5	81.2
2-hydroxymethylthiophene, OCc1cccs1 + hydrogen chloride, Cl -> 2-chloromethylthiophene, ClCc1cccs1 + water, O	reverse of the exchange of chlorine for hydroxyl	-5.1	-5.6